**Calculated bonds broken and formed (gas phase, 298.15 K, bond dissociation enthalpies in kJ/mol, machine-learned potential, ±2 kJ/mol)**

COC1CCC(Br)C1 + N (ammonia) -> COC1CCC(N)C1 + Br (hydrogen bromide)
Broken: C-Br in COC1CCC(Br)C1 291.1, N-H in N (ammonia) 448.6
Formed: C-N in COC1CCC(N)C1 352.9, Br-H in Br (hydrogen bromide) 364.7
ΔH = 739.7 - 717.6 = 22.1 kJ/mol